Computed isomers (gas phase, 298.15 K):

C2H7NOSi (±0.15 kcal/mol):

{"isomer": "OC/N=C/[SiH3]", "relative_enthalpy_kcal_per_mol": 0.3}
{"isomer": "OC/N=C\\[SiH3]", "relative_enthalpy_kcal_per_mol": 0.0}

C8H7NO4 (±0.2 kcal/mol):

{"isomer": "C#C[C@@H]1C(=O)NC(=O)[C@@H]1C(=O)OC", "relative_enthalpy_kcal_per_mol": 1.7}
{"isomer": "C#C[C@@H]1C(=O)NC(=O)[C@H]1C(=O)OC", "relative_enthalpy_kcal_per_mol": 0.0}

C14H18N2O3 (±0.3 kcal/mol):

{"isomer": "O=C(Nc1ccccc1)N[C@@H]1CCCC[C@H]1C(=O)O", "relative_enthalpy_kcal_per_mol": 0.9}
{"isomer": "O=C(Nc1ccccc1)N[C@@H]1CCCC[C@@H]1C(=O)O", "relative_enthalpy_kcal_per_mol": 0.0}

C15H23N3O3 (±0.3 kcal/mol):

{"isomer": "COC[C@@H](C)[C@@]1(N)c2cccc(CO)c2NC[C@H]1/C=N\\O", "relative_enthalpy_kcal_per_mol": 4.0}
{"isomer": "COC[C@@H](C)[C@@]1(N)c2cccc(CO)c2NC[C@H]1/C=N/O", "relative_enthalpy_kcal_per_mol": 3.3}
{"isomer": "COC[C@@H](C)[C@@]1(N)c2cccc(CO)c2NC[C@@H]1/C=N\\O", "relative_enthalpy_kcal_per_mol": 0.1}
{"isomer": "COC[C@@H](C)[C@@]1(N)c2cccc(CO)c2NC[C@@H]1/C=N/O", "relative_enthalpy_kcal_per_mol": 0.0}

C17H12N2O3 (±0.9 kcal/mol):

{"isomer": "O=C(Nc1cccc2ccccc12)c1ccc([N+](=O)[O-])cc1", "relative_enthalpy_kcal_per_mol": 43.2}
{"isomer": "Oc1cncc2oc([C@@H](O)c3ccc4ccccc4c3)nc12", "relative_enthalpy_kcal_per_mol": 0.0}

C7H9F3O2 (±0.2 kcal/mol):

{"isomer": "OC[C@@H]1C[C@H]1/C=C/OC(F)(F)F", "relative_enthalpy_kcal_per_mol": 0.6}
{"isomer": "OC[C@@H]1C[C@@H]1/C=C/OC(F)(F)F", "relative_enthalpy_kcal_per_mol": 0.5}
{"isomer": "OC[C@@H]1C[C@@H]1/C=C\\OC(F)(F)F", "relative_enthalpy_kcal_per_mol": 0.2}
{"isomer": "OC[C@@H]1C[C@H]1/C=C\\OC(F)(F)F", "relative_enthalpy_kcal_per_mol": 0.0}

C8H14S (±0.19 kcal/mol):

{"isomer": "C1CC[C@@H]2SCC[C@@H]2C1", "relative_enthalpy_kcal_per_mol": 0.7}
{"isomer": "C1CC[C@@H]2SCC[C@H]2C1", "relative_enthalpy_kcal_per_mol": 0.0}

CH3NOS (±0.14 kcal/mol):

{"isomer": "O/N=C/S", "relative_enthalpy_kcal_per_mol": 3.2}
{"isomer": "O/N=C\\S", "relative_enthalpy_kcal_per_mol": 0.0}